# Bond strengths (calculated, isolated molecules, 298.15 K, ±0.02 eV)

## C=COCC(=O)O

| bond | radicals formed | bond dissociation enthalpy (eV) |
| --- | --- | --- |
| C-O | vinyl radical ([CH]=C) + [O]CC(=O)O | 4.363 |
| C-O | C=C[O] + [CH2]C(=O)O | 2.515 |
| C-C | [CH2]OC=C + O=[C]O | 3.795 |
| C-O | C=COC[C]=O + hydroxyl radical ([OH]) | 4.697 |
| C-H | [CH]=COCC(=O)O + hydrogen atom ([H]) | 4.902 |
| C-H | C=[C]OCC(=O)O + hydrogen atom ([H]) | 4.784 |
| C-H | C=CO[CH]C(=O)O + hydrogen atom ([H]) | 3.884 |
| O-H | C=COCC([O])=O + hydrogen atom ([H]) | 4.791 |

## C=COCC(=O)OC

| bond | radicals formed | bond dissociation enthalpy (eV) |
| --- | --- | --- |
| C-O | vinyl radical ([CH]=C) + COC(=O)C[O] | 4.399 |
| C-O | C=C[O] + [CH2]C(=O)OC | 2.530 |
| C-C | [CH2]OC=C + CO[C]=O | 3.847 |
| C-O | C=COC[C]=O + methoxy radical (C[O]) | 4.319 |
| C-O | C=COCC([O])=O + methyl radical ([CH3]) | 3.853 |
| C-H | [CH]=COCC(=O)OC + hydrogen atom ([H]) | 4.892 |
| C-H | C=[C]OCC(=O)OC + hydrogen atom ([H]) | 4.786 |
| C-H | C=CO[CH]C(=O)OC + hydrogen atom ([H]) | 3.898 |
| C-H | [CH2]OC(=O)COC=C + hydrogen atom ([H]) | 4.324 |

## C=COCC(C)=O

| bond | radicals formed | bond dissociation enthalpy (eV) |
| --- | --- | --- |
| C-O | vinyl radical ([CH]=C) + CC(=O)C[O] | 4.338 |
| C-O | C=C[O] + [CH2]C(C)=O | 2.536 |
| C-C | [CH2]OC=C + acetyl radical (C[C]=O) | 3.499 |
| C-C | C=COC[C]=O + methyl radical ([CH3]) | 3.725 |
| C-H | [CH]=COCC(C)=O + hydrogen atom ([H]) | 4.909 |
| C-H | C=[C]OCC(C)=O + hydrogen atom ([H]) | 4.828 |
| C-H | C=CO[CH]C(C)=O + hydrogen atom ([H]) | 3.774 |
| C-H | [CH2]C(=O)COC=C + hydrogen atom ([H]) | 4.156 |

## C=COCC(F)(F)F

| bond | radicals formed | bond dissociation enthalpy (eV) |
| --- | --- | --- |
| C-O | vinyl radical ([CH]=C) + [O]CC(F)(F)F | 4.384 |
| C-O | C=C[O] + [CH2]C(F)(F)F | 2.802 |
| C-C | [CH2]OC=C + F[C](F)F | 4.151 |
| C-F | C=COC[C](F)F + fluorine atom ([F]) | 5.516 |
| C-H | [CH]=COCC(F)(F)F + hydrogen atom ([H]) | 4.897 |
| C-H | C=[C]OCC(F)(F)F + hydrogen atom ([H]) | 4.814 |
| C-H | C=CO[CH]C(F)(F)F + hydrogen atom ([H]) | 4.264 |